**Conformers (calculated, gas phase, atoms numbered as in the SMILES, hydrogens last, machine-learned potential, ±0.1 kcal/mol)**

**C=C[C@H](CF)OC/C=C/CCl**

| conformer | shape | ΔE (kcal/mol) |
| --- | --- | --- |
| 1 | C1-C2-C3-C4 -118°; C2-C3-C4-F5 173°; C2-C3-O6-C7 -77°; C3-O6-C7-C8 -80°; O6-C7-C8-C9 -7° | 0.00 |
| 2 | C1-C2-C3-C4 -115°; C2-C3-C4-F5 177°; C2-C3-O6-C7 -138°; C3-O6-C7-C8 70°; O6-C7-C8-C9 -118° | 0.89 |
| 3 | C1-C2-C3-C4 -119°; C2-C3-C4-F5 -53°; C2-C3-O6-C7 -68°; C3-O6-C7-C8 -176°; O6-C7-C8-C9 -1° | 1.00 |
| 4 | C1-C2-C3-C4 -120°; C2-C3-C4-F5 62°; C2-C3-O6-C7 -73°; C3-O6-C7-C8 176°; O6-C7-C8-C9 121° | 1.16 |
| 5 | C1-C2-C3-C4 -119°; C2-C3-C4-F5 -54°; C2-C3-O6-C7 -70°; C3-O6-C7-C8 178°; O6-C7-C8-C9 -3° | 1.26 |

**C=C[C@H](CF)OC/C=C\CCl**

| conformer | shape | ΔE (kcal/mol) |
| --- | --- | --- |
| 1 | C1-C2-C3-C4 -118°; C2-C3-C4-F5 172°; C2-C3-O6-C7 -76°; C3-O6-C7-C8 -74°; O6-C7-C8-C9 119° | 0.00 |
| 2 | C1-C2-C3-C4 -104°; C2-C3-C4-F5 176°; C2-C3-O6-C7 -151°; C3-O6-C7-C8 69°; O6-C7-C8-C9 -109° | 1.04 |
| 3 | C1-C2-C3-C4 -115°; C2-C3-C4-F5 64°; C2-C3-O6-C7 -68°; C3-O6-C7-C8 -71°; O6-C7-C8-C9 123° | 1.13 |
| 4 | C1-C2-C3-C4 119°; C2-C3-C4-F5 167°; C2-C3-O6-C7 -156°; C3-O6-C7-C8 66°; O6-C7-C8-C9 -121° | 1.34 |
| 5 | C1-C2-C3-C4 -118°; C2-C3-C4-F5 171°; C2-C3-O6-C7 -74°; C3-O6-C7-C8 -179°; O6-C7-C8-C9 -139° | 1.99 |

**C=C[C@H](CF)OC/C=C\NC(C)=O**

| conformer | shape | ΔE (kcal/mol) |
| --- | --- | --- |
| 1 | C1-C2-C3-C4 -119°; C2-C3-C4-F5 -54°; C2-C3-O6-C7 -66°; C3-O6-C7-C8 -67°; O6-C7-C8-C9 -38°; hydrogen bond N10-H···O6 2.08 Å | 0.00 |
| 2 | C1-C2-C3-C4 -119°; C2-C3-C4-F5 -56°; C2-C3-O6-C7 -164°; C3-O6-C7-C8 66°; O6-C7-C8-C9 34°; hydrogen bond N10-H···O6 2.08 Å | 0.79 |
| 3 | C1-C2-C3-C4 111°; C2-C3-C4-F5 57°; C2-C3-O6-C7 -85°; C3-O6-C7-C8 -73°; O6-C7-C8-C9 -43°; hydrogen bond N10-H···O6 2.12 Å | 0.89 |
| 4 | C1-C2-C3-C4 128°; C2-C3-C4-F5 171°; C2-C3-O6-C7 -145°; C3-O6-C7-C8 176°; O6-C7-C8-C9 5°; hydrogen bond N10-H···O6 1.99 Å | 1.05 |
| 5 | C1-C2-C3-C4 -107°; C2-C3-C4-F5 -52°; C2-C3-O6-C7 -68°; C3-O6-C7-C8 -69°; O6-C7-C8-C9 110° | 1.33 |

**C=C[C@H](CF)OC/C=C/OC(C)=O**

| conformer | shape | ΔE (kcal/mol) |
| --- | --- | --- |
| 1 | C1-C2-C3-C4 -116°; C2-C3-C4-F5 63°; C2-C3-O6-C7 -70°; C3-O6-C7-C8 178°; O6-C7-C8-C9 118° | 0.00 |
| 2 | C1-C2-C3-C4 -108°; C2-C3-C4-F5 178°; C2-C3-O6-C7 -144°; C3-O6-C7-C8 72°; O6-C7-C8-C9 -119° | 0.21 |
| 3 | C1-C2-C3-C4 -120°; C2-C3-C4-F5 -53°; C2-C3-O6-C7 -69°; C3-O6-C7-C8 -178°; O6-C7-C8-C9 -121° | 0.38 |
| 4 | C1-C2-C3-C4 125°; C2-C3-C4-F5 64°; C2-C3-O6-C7 -141°; C3-O6-C7-C8 74°; O6-C7-C8-C9 -120° | 0.41 |
| 5 | C1-C2-C3-C4 109°; C2-C3-C4-F5 -58°; C2-C3-O6-C7 -79°; C3-O6-C7-C8 176°; O6-C7-C8-C9 -121° | 1.30 |